A relaxed molecule: computed positions (Å); atoms in no particular order

atom x y z
C1 -0.140 -1.829 -0.834
O2 -0.807 1.094 1.093
C3 -0.418 0.256 0.129
C4 2.895 0.840 -0.847
H5 -1.630 1.300 2.915
C6 -1.406 0.482 2.240
H7 0.815 -1.519 -1.256
H8 -2.309 -0.050 1.954
H9 -0.077 2.049 -0.955
H10 3.953 0.775 -0.779
C11 0.238 1.009 -1.008
C12 1.696 0.928 -0.925
H13 -0.105 0.596 -1.955
N14 -0.611 -0.996 0.232
H15 -0.712 -0.219 2.696
H16 -0.078 -2.854 -0.489
Cl17 -1.304 -1.863 -2.212

SMILES: C#CC/C(=N\CCl)OC